## Molecules heated until they break, 1.5 ps at each temperature, calculated

SMILES,first breaks at (K),bonds broken,pieces
OC1COCCOC(O)CO1,3200,"2 C–C, 2 C–O and O–H","C2H4O2, C2H4O and 2 CH2O"
N#CONC(=O)[SiH2][SiH2]SC=O,2500,"N–H, N–O and S–Si",C2H5NO2SSi2 and CHNO
NOC(=O)POc1ccc2c(c1)C1c3ccccc3C2c2cc(OPC(=O)ON)ccc21,2500,C–O and C–P,"C21H16NO4P2, H2NO and CO (carbon monoxide)"
C1CC1SSc1c(SSC2CC2)c(SSC2CC2)c(SSC2CC2)c(SSC2CC2)c1SSC1CC1,2500,2 C–C and 2 S–S,C18H20S10 and 2 C3H5S
FC(F)(N[SiH2]Cl)C1COCCOC(C(F)(F)N[SiH2]Cl)CO1,3200,2 C–C and C–O,C6H10O3 and 2 CH3ClF2NSi
C=CSC#CC(C)(C)C12C3C4C5C3C1C5(OBC=O)C42,1800,B–C and C–H,"C15H16BOS, CO and H"
COSSOSSc1csc(SSOSSOC)c1SSOSSOC,1800,O–S,C6H7O5S11 and CH3OS2
O=[N+]([O-])NN[SiH2]C#CC12C3C4C1C1(C#C[SiH2]NN[N+](=O)[O-])C4(C#C[SiH2]NN[N+](=O)[O-])C3(C#C[SiH2]NN[N+](=O)[O-])C21C#C[SiH2]NN[N+](=O)[O-],1800,2 N–N,C18H23N13O6Si5 and 2 NO2
BNC(=O)SSc1sc(N)c([SiH2]/N=N/N=[N+]=[N-])c1F,1800,N=N,C5H7BFN5OS3Si and N2
c1ccc2c(c1)C1c3ccccc3C2(SC2CCCCC2)c2ccccc21,4000,3 C–H,C26H22S and 2 H
PCC12C3C4C1C1(CP)C4(CP)C3(CP)C21CP,2500,4 C–C and 3 C–P,C13H17P2 and 3 H2P
O=C(OSSC1CC1)[SiH2]C1CCCC(OC23CC([SiH2]S)(C2)C3)C1,1800,C–Si and O–S,"C11H21OSSi2, C3H5S2 and CO2"
[N-]=[N+]=NC12CC(N=NC34CC(C56CC(NNS)(C5)C6)(C3)C4)(C1)C2,3200,"9 C–C, C–H, 2 C–N, N=N and N–N","C5H6N, C5H6, C3H3, C2H3N, H2NS and 3 other small pieces"
CC(C)(C)NNO[Si]([SiH3])(O[SiH3])c1ccc(C#Cc2ccc([N+](=O)[O-])cc2)cc1,1800,"C–N, 2 N–H and N–O","C14H15NO4Si3, C4H9, N2 and H"
O=C(O[SiH3])[SiH2]S(=O)(=O)[SiH2]C(=O)O[SiH3],2500,C–O and C–Si,CH10O5SSi4 and CO
CC(C)(CC(O)(F)F)[Si](C(C)(C)CC(O)(F)F)(C(C)(C)CC(O)(F)F)C(C)(C)CC(O)(F)F,3200,"C–C, C–H and 2 C–Si","C10H18F4O2Si, C5H9F2O, C4H8 and CHF2O"
Nc1ccc(CNNC(=O)O)cc1,4000,C–C and N–N,C7H9N2 and CH2NO2
FC(F)(F)c1ccc2c(c1)C1(C(F)(F)F)c3ccc(C(F)(F)F)cc3C2(C(F)(F)F)c2cc(C(F)(F)F)ccc21,4000,2 C–C,C18H6F12 and C7H3F3
CC(C)([SiH2]C(F)(F)F)c1ccc2ccc3ccc(C(C)(C)[SiH2]C(F)(F)F)c4ccc1c2c34,3200,C–C,C23H21F6Si2 and CH3
[SiH3]OOC=CC12CC(C=COO[SiH3])(C1)C2,1800,C–C and 2 O–O,C9H10O2 and 2 SiH3O

---

| SMILES | first breaks at (K) | bonds broken | pieces |
| --- | --- | --- | --- |
| C=CB1NBN(C=C)BN1C=C | 4000 | B–H, B–N, C–H and C–N | C4H8B3N3, C2H2 and H2 |
| O=[N+]([O-])[SiH]1O[SiH2]O[Si]([N+](=O)[O-])([N+](=O)[O-])O1 | 3200 | 2 N=O, 2 N–Si and Si–H | Si3H2NO7, 2 NO and H |
| CC(C)(C)S[SiH]1O[SiH2]O[Si](SC(C)(C)C)(SC(C)(C)C)O1 | 3200 | C–S, Si–H and S–Si | C4H12O3S2Si3, C4H9S and C4H9 |
| [N-]=[N+]=NSSNNc1cc2ccc3c(NNSSN=[N+]=[N-])cc(NNSSN=[N+]=[N-])c4ccc(c1)c2c34 | 2500 | 2 N=N, N–H and 2 S–S | C16H12N9S4, HNS, 2 N2 and NS |
| [N-]=[N+]=NBPS(=O)(=O)PBN=[N+]=[N-] | 1800 | B–P and P–S | BPH2N3SO2 and BPH2N3 |
| CC(C)(C)C(C)(C)C1CCCC(C(C)(C)C(C)(C)C)C1 | 3200 | 2 C–C and C–H | C11H21, C9H18 and H |
| PC12CC(C34C5C6(C78CC(P)(C7)C8)C3C3(C78CC(P)(C7)C8)C4(C47CC(P)(C4)C7)C5(C45CC(P)(C4)C5)C63C34CC(P)(C3)C4)(C1)C2 | 3200 | 16 C–C, C–H, 2 C–P and P–H | C32H35P3, C3H6P, C3H3, H3P, H2P and H |
| C=CNP[Si](PNC=C)(PNC=C)PNC=C | 3200 | N–P, P–H and 2 P–Si | C4H10N2P2Si and 2 C2H5NP |
| N[SiH2][SiH]([SiH2]N)[Si]([SiH2]N)([SiH2]N)[SiH2]N | 3200 | N–Si and 2 Si–Si | Si5H13N3 and 2 SiH4N |
| PN=NC12CC(N=NP)(C1)C2 | 2500 | 2 C–N and 2 N–P | C5H6, 2 H2P and 2 N2 |
| CC(C)(c1ccccc1)c1cc(C23CC(SSc4ccccc4)(C2)C3)c2ccc3ccc(C(=O)C(C)(C)[N+](=O)[O-])c4ccc1c2c34 | 2500 | C–N | C40H35OS2 and NO2 |
| NC#CC1COC(PF)COC(B/C=C/C2CC2)CO1 | 3200 | C–C, 3 C–O and C–P | C6H9BO, C4H5N, C2H3O, CH2O and PHF |
| C1CCC(C(C2CCCCC2)C2CCCCC2)CC1 | 3200 | C–C | C13H23 and C6H11 |
| C=CC#CBC1CC12CC2C(C)(C)C=C | 4000 | B–C, B–H, 4 C–C and C–H | C5H9, C4H3B, C2H4 and C3H3 |
| PC1CC12CC2P | 4000 | 4 C–C and P–H | C2H5P2, C3H4 and H |
| CC12CC(B[SiH2]c3ccc4c(c3)C3c5ccccc5C4c4cc(C(=O)PC(C)(C)C)ccc43)(C1)C2 | 3200 | 2 C–C and C–H | C31H33BOPSi and H |
| O=C(O)C12CC(c3ccsc3C34CC5CC(CC(C5)C3)C4)(C1)C2 | none up to 4000 | none | C20H24O2S |
| FC(F)(NNS)B1NB(C(F)(F)NNS)N(C(F)(F)NNS)B(C(F)(F)NNS)N1C(F)(F)NNS | 1800 | B–C and C–F | C4H13B3F9N11S4 and CH3FN2S |
| FC(F)(F)C1CC12CC2P | 4000 | 2 C–C and C–P | C5H6, CF3 and H2P |
| ONSSNNC12C3C4C1C1(NNSSNO)C2C3(NNSSNO)C41NNSSNO | 1800 | N–S | C8H18N11O3S8 and H2NO |

---

SMILES	first breaks at (K)	bonds broken	pieces
ClC12CC(C34CC5CC(CC(C5)C3)C4)(C1)C2	3200	C–C, C–Cl and C–H	C15H20 and HCl
N#C[SiH2]C(F)(F)C1CCCC(C(F)(F)[SiH2]C#N)C1	3200	C–C, C–F and C–Si	C9H12F3NSi and CH2FNSi
COP1(COC(F)(F)F)=NP(NNBP)(C(=O)NPC(=O)O)=N[PH2]=N1	4000	B–N, C–F, C–N, 3 C–O, 3 C–P, N=P, 2 N–H, N–P and P–H	CH5FN3OP3, CH3, CF2O, BPH2, PH2N and 6 other small pieces
c1ccc(OOC23C4C5(OOc6ccccc6)C2(OOc2ccccc2)C2C3(OOc3ccccc3)C4(OOc3ccccc3)C25OOc2ccccc2)cc1	1000	6 C–C and 6 O–O	6 C6H5O, C6H2O4 and 2 CO
O=C(O)POOC#CP1(C#CC(F)(F)F)=N[PH](CCl)=N[PH](NNO)=N1	4000	3 C–P, 2 N=P, 2 N–H, N–O, N–P, O–O and P–H	C4H4ClF3N2P2, C2HO2P, CHO2, H2O (water), PN and 2 other small pieces
O=[N+]([O-])[Si]1([N+](=O)[O-])O[Si]([N+](=O)[O-])([N+](=O)[O-])O[Si]([N+](=O)[O-])([N+](=O)[O-])O1	3200	3 N–O and 6 N–Si	Si3N3O12 and 3 NO
FC(F)(F)CP1(CC(F)(F)F)=N[PH2]=N[PH2]=N1	4000	C–P, N=P and P–H	C2H5F3N3P3 and C2H3F3
O=C(NNS[SiH3])[SiH2]C(=O)OC(F)(F)c1ccccc1	1800	C–O and C–Si	C8H12F2N2O2SSi2 and CO

---

| SMILES | first breaks at (K) | bonds broken | pieces |
| --- | --- | --- | --- |
| Br/C=C/Oc1cc(O/C=C/Br)cc(O/C=C/Br)c1 | 4000 | Br–C and C–O | C10H7Br2O3, C2H2 and Br |
| OSPc1sc(PSO)c(PSO)c1PSO | 3200 | P–H and P–S | C4H7O3P4S4 and HSO |
| COP1(SC23CC(C)(C2)C3)=NP(C(=O)NN)(C(=O)OC(C)(C)C#N)=N[PH](SNNBN=[N+]=[N-])=N1 | 2500 | B–N and N–S | C13H23BN9O4P3S2 and H2N2 |
| Bc1ccc([Si](N=NSC23CC(C4CC4)(C2)C3)(OOBS)[Si](BOC)(OO[SiH2]C2CC2)C(F)(F)F)cc1 | 2500 | B–S, 2 C–C, N–S, N–Si and O–O | C11H17B2F3O4Si3, C8H11S, BHO, N2 and HS |
| FC(F)(F)C12CC(P3(C45CC(C(F)(F)F)(C4)C5)=N[PH2]=N[PH2]=N3)(C1)C2 | 3200 | 3 C–C, C–H and 2 C–P | C6H6F3, C5H6, P3H4N3 and CF3 |
| O=C(O)NC(=O)C(=O)C12C3C4(C(=O)C(=O)NC(=O)O)C1C1(C(=O)C(=O)NC(=O)O)C2(C(=O)C(=O)NC(=O)O)C3(C(=O)C(=O)NC(=O)O)C41C(=O)C(=O)NC(=O)O | 2500 | C–N and O–H | C25H14N6O22 and CO2 (carbon dioxide) |
| CCC(F)(F)C12CC(C(F)(F)CC)(C1)C2 | 4000 | 5 C–C and 2 C–H | C4H4F2, C3H5F2, C2H4 (ethylene), C2H2 and H |
| FC(F)(NP)O[SiH2]OC(F)(F)NP | 3200 | C–F and O–Si | CH5F3NOPSi and CH3FNOP |
| [SiH3]C#C[SiH](C#C[SiH3])[SiH](C#C[SiH3])C#C[SiH3] | 4000 | 3 C–Si and Si–H | C8H12Si5 and H2Si |
| CO/C=C/OONOO/C=C/OC | 1000 | 2 O–O | 2 C3H5O2 and HNO2 |
| C(#CC1CC1)NC#CC1CC1 | 4000 | 2 C–C and C–N | C5H5, C3H2N and C2H4 |
| C=CC1COC(NNc2ccc([N+](=O)[O-])cc2)COC(C=CF)CO1 | 3200 | C–C and 2 C–O | C11H12FN3O4, C4H6 and CH2O |

---

SMILES                                                              first breaks at (K)  bonds broken                  pieces
Nc1ccc2c(c1)C1c3ccccc3C2(CSSCl)c2cc(CP)ccc21                        3200                 Cl–S                          C22H19NPS2 and Cl
S/N=N/C#CC1CC12CC2C#C/N=N/S                                         2500                 C–C and 2 N–S                 C9H6N4 and 2 HS
C(#CC1CC12CC2C#CC1CC1)C1CC1                                         4000                 6 C–C, 3 C–H and C≡C          C10H8, C2H4 (ethylene), CH3 and C2H
C=CB1NBN(C=C)B(C=C)N1C=C                                            none up to 4000      none                          C8H14B3N3
O=S(=O)([SiH3])c1ccc(P)cc1                                          4000                 C–S and S–Si                  C6H6P, H3Si and SO2 (sulfur dioxide)
N#CC#CC(C#CC#N)C#CC#N                                               none up to 4000      none                          C10HN3
NC12CC3CC(N)(C1)CC(N)(C3)C2                                         4000                 3 C–C, C–N and N–H            C10H17N2 and H2N
PSS[SiH](SSP)SSP                                                    3200                 P–S, S–S and 2 S–Si           PSiH3S2, PH2S2, H2P and S2
O=CBB[SiH2]NS                                                       2500                 B–B, B–H, B–Si and C=O        CH6BNSSi and BHO
N/C=C/NC1CC12CC2C=CP                                                2500                 3 C–C                         C5H8N2 and C4H7P
N#CNNC12C3C4(NNC#N)C1(NNC#N)C1(NNC#N)C2(NNC#N)C3(NNC#N)C41NNC#N     3200                 4 C–C, N–H and 5 N–N          C10H10N11 and 5 CHN2
O=COC(=O)CC12CC3CC(NBr)(C1)CC(SC(=O)O)(C3)C2                        2500                 C–H and C–O                   C13H18BrNO4S and CO (carbon monoxide)
Pc1ccc(C2COC(c3ccc(P)cc3)COC(c3ccc(P)cc3)CO2)cc1                    3200                 2 C–C and 2 C–O               C8H9OP, C8H9P, C7H7OP and CH2O
N#CSSSN=NCN=NSSSC#N                                                 1800                 C–N and N–S                   C2H2N3S3, CNS3 and N2
CC(C)(SSC1CC12CC2SSC(C)(C)C1CC1)C1CC1                               3200                 4 C–C, 2 C–H and 2 C–S        C6H10, C5H6S4, C3H4, C2H4, CH3 and H
NS[SiH2]N1BN(OC(=O)Cl)B(C#COP)N(OOC(=O)OC23CC4CC(CC(C4)C2)C3)B1OOO  2500                 2 B–N and 2 O–O               C14H22B3ClN3O7PSSi, HO2 and NO
COOC(=O)C=C[PH]1=N[PH](POOC(=O)NP)=N[PH](Oc2ccccc2)=N1              2500                 C–C, C–H, C–P, 2 O–O and P–P  C6H8N3OP3, CH4NO3P2, CH2O, C2H2, CO2 (carbon dioxide) and H
FC(F)(P)SSC1CCCC(SSC(F)(F)P)C1                                      3200                 C–P and S–S                   C7H12F2PS3, CF2S and H2P
C1CC1C12C3C4C5C3C1(C1CC1)C5(C1CC1)C42C1CC1                          4000                 11 C–C and 3 C–H              C16H14, C2H4 and 2 CH3
COc1cc(OC)c2ccc3cccc4ccc1c2c43                                      3200                 C–O                           C17H11O2 and CH3

---

SMILES                                                                                      first breaks at (K)  bonds broken        pieces
BN=Nc1ccc2c(c1)C1(C3CCCCC3)c3ccc(C(F)(F)F)cc3C2(C(=O)NO)c2ccc(C(F)(F)F)cc21                 3200                 B–N and C–N         C29H22F6NO2, BH2 and N2
O=C(NSSSF)c1ccc2c(c1)C1(C(=O)NSSSF)c3ccc(C(=O)NSSSF)cc3C2(C(=O)NSSSF)c2cc(C(=O)NSSSF)ccc21  2500                 2 S–S               C25H14F3N5O5S11 and 2 S2F
POOC1CC(OOP)CC(OOP)C1                                                                       1800                 C–C, C–H and 2 O–O  C6H11O4P and 2 PH2O
[SiH3]c1ccc(-c2ccc(C3CCC3c3ccc(-c4ccc([SiH3])cc4)cc3)cc2)cc1                                4000                 C–C and C–Si        C28H25Si and H3Si
O=[N+]([O-])/N=N/O[PH]1=N[PH2]=N[PH](O/N=N/[N+](=O)[O-])=N1                                 1000                 N–N and N–O         P3H4N6O4, NO2 and N2
CC(C)(C)C12CC(C(C)(C)C)(C1)C2                                                               3200                 3 C–C               C12H21 and CH3
O=C(O)c1ccc(/N=N/C23CC(C45CC(C6CCCCC6)(C4)C5)(C2)C3)cc1                                     3200                 3 C–C and 2 C–N     C16H23, C7H5O2 and N2 (nitrogen)
[N-]=[N+]=NC12C3C4C1C1(N=[N+]=[N-])C4(N=[N+]=[N-])C3(N=[N+]=[N-])C21N=[N+]=[N-]             2500                 5 C–C and 3 N=N     C6H3N7, C2N2 and 3 N2